## Computed torsional profiles (isolated molecules, the rest relaxed at each angle, atoms numbered as in the SMILES, hydrogens last, from a machine-learned potential, ±0.1 kcal/mol)

### CP(C)c1ccccc1

C1-P2-C4-C5 angle (degrees)	relative energy (kcal/mol)
-150	0.2
-120	0.0
-90	0.2
-60	0.0
-30	0.2
0	0.2
30	0.2
60	0.0
90	0.2
120	0.0
150	0.2
180	0.2

### O=C1CC[C@@H](c2ccc(Cl)cc2)N1

C4-C5-C6-C7 angle (degrees)	relative energy (kcal/mol)
-150	1.9
-120	0.3
-90	0.1
-60	1.4
-30	2.8
0	2.8
30	2.0
60	0.2
90	0.2
120	1.5
150	2.8
180	2.8

### C=C=CC[S@@](C)=O

C2-C3-C4-S5 angle (degrees)	relative energy (kcal/mol)
-150	1.0
-120	0.0
-90	0.6
-60	1.9
-30	2.3
0	2.1
30	3.0
60	2.3
90	0.7
120	0.8
150	2.0
180	2.7

### CC(=O)OCC#Cc1ccccc1

C1-C2-O4-C5 angle (degrees)	relative energy (kcal/mol)
-150	2.7
-120	9.2
-90	13.4
-60	12.3
-30	9.2
0	8.2
30	9.2
60	12.3
90	13.4
120	9.2
150	2.7
180	0.0